## Computed isomers of C10H17F2NO2 (isolated molecules, 298.15 K, ±1 kJ/mol)

isomer	enthalpy above the lowest of these (kJ/mol)
CCO[C@@H]1C[C@H]2CCO[C@H]2N(C(F)F)C1	0.0
CCO[C@@H]1C[C@@H]2CCO[C@@H]2N(C(F)F)C1	6.0
CCO[C@@H]1C[C@@H]2CCO[C@H]2N(C(F)F)C1	18.4
CCO[C@@H]1C[C@H]2CCO[C@@H]2N(C(F)F)C1	18.4